**Vibrations, computed (gas phase, harmonic)**

C1C[C@@H]2NCN[C@H]3COCC[C@]23C1, C10H18N2O

Vibrational wavenumbers, cm⁻¹: 134, 148, 168, 205, 229, 247, 275, 282, 341, 393, 449, 467, 507, 545, 592, 609, 634, 694, 735, 773, 807, 849, 859, 882, 895, 910, 952, 963, 989, 994, 1012, 1022, 1036, 1052, 1071, 1098, 1122, 1165, 1180, 1184, 1200, 1207, 1225, 1235, 1257, 1259, 1270, 1290, 1301, 1312, 1323, 1332, 1349, 1353, 1374, 1388, 1400, 1405, 1424, 1428, 1492, 1492, 1498, 1505, 1510, 1514, 1517, 1525, 1528, 2981, 2987, 3003, 3017, 3020, 3036, 3052, 3054, 3069, 3083, 3085, 3101, 3102, 3118, 3118, 3129, 3511, 3520
Zero-point energy: 7.710 eV
Entropy at 298.15 K (vibrations below 60 cm^-1 counted as 60): 413.2 J/(mol K)
Rotational constants (GHz): 1.088, 0.886, 0.626

C1C[C@@H]2NCO[C@@H]2C1, C6H11NO

Vibrational wavenumbers, cm⁻¹: 104, 200, 300, 371, 415, 575, 587, 690, 809, 814, 829, 861, 893, 916, 954, 964, 979, 1034, 1056, 1078, 1083, 1122, 1165, 1205, 1215, 1244, 1274, 1296, 1318, 1327, 1340, 1349, 1362, 1377, 1402, 1476, 1482, 1496, 1509, 1531, 3017, 3036, 3048, 3050, 3053, 3084, 3100, 3112, 3121, 3136, 3502
Zero-point energy: 4.666 eV
Entropy at 298.15 K (vibrations below 60 cm^-1 counted as 60): 334.8 J/(mol K)
Rotational constants (GHz): 3.601, 2.182, 1.670

C1C[C@@H]2NCO[C@@H]2N1, C5H10N2O

Vibrational wavenumbers, cm⁻¹: 114, 196, 289, 429, 495, 557, 584, 705, 730, 824, 867, 884, 905, 922, 953, 976, 1022, 1058, 1069, 1110, 1128, 1144, 1171, 1209, 1231, 1253, 1279, 1303, 1319, 1353, 1376, 1392, 1405, 1454, 1476, 1496, 1531, 1533, 2970, 3050, 3053, 3074, 3096, 3103, 3133, 3150, 3521, 3575
Zero-point energy: 4.368 eV
Entropy at 298.15 K (vibrations below 60 cm^-1 counted as 60): 332.2 J/(mol K)
Rotational constants (GHz): 3.773, 2.180, 1.654

C1C[C@@H]2NCO[C@H]2N1, C5H10N2O

Vibrational wavenumbers, cm⁻¹: 99, 142, 241, 381, 401, 545, 610, 638, 706, 820, 874, 886, 902, 912, 932, 1012, 1026, 1043, 1074, 1150, 1158, 1176, 1202, 1210, 1212, 1261, 1287, 1308, 1340, 1382, 1397, 1407, 1424, 1449, 1478, 1508, 1531, 1535, 2896, 3038, 3049, 3063, 3069, 3093, 3125, 3133, 3496, 3556
Zero-point energy: 4.350 eV
Entropy at 298.15 K (vibrations below 60 cm^-1 counted as 60): 340.0 J/(mol K)
Rotational constants (GHz): 4.213, 1.967, 1.447

C1C[C@@H]2NCS[C@H]2S1, C5H9NS2

Vibrational wavenumbers, cm⁻¹: 88, 128, 242, 260, 355, 425, 453, 511, 543, 664, 689, 744, 824, 854, 896, 915, 954, 983, 1038, 1053, 1105, 1123, 1172, 1185, 1224, 1238, 1272, 1288, 1293, 1327, 1344, 1408, 1482, 1493, 1507, 1510, 3030, 3043, 3055, 3079, 3088, 3114, 3137, 3155, 3499
Zero-point energy: 3.831 eV
Entropy at 298.15 K (vibrations below 60 cm^-1 counted as 60): 361.8 J/(mol K)
Rotational constants (GHz): 2.534, 1.310, 0.913

C1C[C@@H]2NCSC[C@H]2N1, C6H12N2S

Vibrational wavenumbers, cm⁻¹: 90, 141, 205, 287, 311, 343, 374, 469, 513, 596, 676, 687, 765, 793, 810, 838, 868, 918, 947, 988, 1021, 1034, 1052, 1109, 1129, 1153, 1168, 1177, 1232, 1248, 1262, 1266, 1289, 1306, 1319, 1351, 1362, 1394, 1412, 1460, 1471, 1475, 1484, 1501, 1523, 2892, 2966, 3028, 3043, 3057, 3067, 3101, 3112, 3115, 3121, 3495, 3504
Zero-point energy: 5.041 eV
Entropy at 298.15 K (vibrations below 60 cm^-1 counted as 60): 369.8 J/(mol K)
Rotational constants (GHz): 2.782, 1.097, 0.837